**Proton affinities, computed (gas phase, 298.15 K, machine-learned potential, ±2 kJ/mol)**

CSCNC(=O)CCF

ion formed: atom, proton affinity (kJ/mol)
- CSCNC(=[OH+])CCF: O, 878.6
- C[SH+]CNC(=O)CCF: S, 851.6

NC(CC=O)CC1CC1

- [NH3+]C(CC=O)CC1CC1: N, 951.3

CC(C)C1CCNO1

- CC(C)C1CC[NH2+]O1: N, 915.1
- CC(C)C1CCN[OH+]1: O, 834.7

N=C(CC(N)=O)C(N)=O

- N=C(CC(N)=O)C(N)=[OH+]: O, 918.7
- N=C(CC(N)=[OH+])C(N)=O: O, 918.2
- NC(=O)CC(=[NH2+])C(N)=O: N, 914.3

CC(=O)C(C)=CC(N)=O

- CC(=O)C(C)=CC(N)=[OH+]: O, 928.8

CCCSCC=O

- CCC[SH+]CC=O: S, 838.1

CC1(C)CSC2NCC21

- CC1(C)CSC2[NH2+]CC21: N, 949.6
- CC1(C)C[SH+]C2NCC21: S, 869.6

CP(C)CC#N

- C[PH+](C)CC#N: P, 891.5
- CP(C)CC#[NH+]: N, 806.9